Conformers of C=CCC[C@H](Cl)CN (calculated, isolated molecules, atoms numbered as in the SMILES, hydrogens last, from a machine-learned potential, ±0.1 kcal/mol):

{"conformer": "1", "shape": "C1-C2-C3-C4 115°; C2-C3-C4-C5 -62°; C3-C4-C5-Cl6 -62°; C4-C5-C7-N8 -174°; C5-C7-N8-H19 -65°", "relative_energy_kcal_per_mol": 0.00}
{"conformer": "2", "shape": "C1-C2-C3-C4 -123°; C2-C3-C4-C5 59°; C3-C4-C5-Cl6 -179°; C4-C5-C7-N8 53°; C5-C7-N8-H19 -177°", "relative_energy_kcal_per_mol": 0.45}
{"conformer": "3", "shape": "C1-C2-C3-C4 -116°; C2-C3-C4-C5 -175°; C3-C4-C5-Cl6 -62°; C4-C5-C7-N8 -174°; C5-C7-N8-H19 -65°", "relative_energy_kcal_per_mol": 0.53}
{"conformer": "4", "shape": "C1-C2-C3-C4 -110°; C2-C3-C4-C5 -56°; C3-C4-C5-Cl6 -58°; C4-C5-C7-N8 -178°; C5-C7-N8-H19 60°", "relative_energy_kcal_per_mol": 0.54}
{"conformer": "5", "shape": "C1-C2-C3-C4 -122°; C2-C3-C4-C5 58°; C3-C4-C5-Cl6 -176°; C4-C5-C7-N8 -180°; C5-C7-N8-H19 62°", "relative_energy_kcal_per_mol": 0.69}